# Calculated isomers (gas phase, 298.15 K)

## C14H13F3N2O2S2 (±1.4 kJ/mol)

isomer: enthalpy above the lowest of these (kJ/mol)
- O/N=C\[C@H](O/C(=C\F)c1csc(CCc2cnsc2)c1)C(F)F: 17.3
- O/N=C/[C@H](O/C(=C/F)c1csc(CCc2cnsc2)c1)C(F)F: 2.3
- O/N=C/[C@H](O/C(=C\F)c1csc(CCc2cnsc2)c1)C(F)F: 19.0
- O/N=C\[C@H](O/C(=C/F)c1csc(CCc2cnsc2)c1)C(F)F: 0.0

## C7H10N2S (±1.9 kJ/mol)

- CSc1ccncc1CN: 38.2
- CSc1ccc(CN)cn1: 30.7
- CNc1cccc(N)c1S: 0.0

## C8H14O (±0.8 kJ/mol)

- C=C(C)/C=C/CCOC: 0.0
- C=C(C)/C=C\CCOC: 16.7

## C11H14O3S (±3 kJ/mol)

- CCc1cccc(C(=O)CS(C)(=O)=O)c1: 24.4
- CS[C@H](O)C(=O)OCCc1ccccc1: 3.9
- CC(=O)C[C@H](c1ccccc1)S(C)(=O)=O: 16.4
- CSCOC(=O)[C@H](O)Cc1ccccc1: 0.0